**Calculated bond strengths of CN(Cc1ccc(N)cc1)C(=O)CN (gas phase, 298.15 K, ±0.6 kcal/mol)**

| bond | radicals formed | bond dissociation enthalpy (kcal/mol) |
| --- | --- | --- |
| C-N | C[N]C(=O)CN + [CH2]c1ccc(N)cc1 | 77.3 |
| C-C | CN([C]=O)Cc1ccc(N)cc1 + [CH2]N | 78.6 |
| C-H | CN(Cc1ccc(N)cc1)C(=O)[CH]N + [H] | 81.3 |
| C-N | [CH2]C(=O)N(C)Cc1ccc(N)cc1 + [NH2] | 83.2 |
| C-H | CN([CH]c1ccc(N)cc1)C(=O)CN + [H] | 84.8 |
| C-N | [CH3] + NCC(=O)[N]Cc1ccc(N)cc1 | 89.6 |
| N-H | CN(Cc1ccc([NH])cc1)C(=O)CN + [H] | 90.7 |
| C-N | C[N]Cc1ccc(N)cc1 + NC[C]=O | 92.2 |
| C-H | [CH2]N(Cc1ccc(N)cc1)C(=O)CN + [H] | 92.5 |
| C-C | [CH2]N(C)C(=O)CN + Nc1cc[c]cc1 | 96.3 |
| N-H | CN(Cc1ccc(N)cc1)C(=O)C[NH] + [H] | 99.6 |
| C-N | CN(Cc1cc[c]cc1)C(=O)CN + [NH2] | 104.2 |
| C-H | CN(Cc1[c]cc(N)cc1)C(=O)CN + [H] | 112.8 |
| C-H | CN(Cc1c[c]c(N)cc1)C(=O)CN + [H] | 113.0 |